Reaction thermochemistry (calculated, gas phase, 298.15 K, from a machine-learned potential, ±3 kJ/mol)

reaction: type; ΔH (kJ/mol)
C#CC(O)C(=O)OCC(C)=O ⇌ C#CC(=O)C(=O)OCC(C)=O + [H][H] (hydrogen): loss of hydrogen from the alcohol; 96
O=C(CF)N=Cc1ccc(C(F)(F)F)cc1 + O[N+](=O)[O-] (nitric acid) ⇌ O=C(CF)N=Cc1ccc(C(F)(F)F)c([N+](=O)[O-])c1 + O (water): nitration of the aromatic ring with nitric acid; -87
CC(=O)NC1CCCCC1Cl + C (methane) ⇌ CC (ethane) + O=CNC1CCCCC1Cl: exchange of groups with methane; 37